## Calculated electron affinities of radicals (isolated molecules, 298.15 K, machine-learned potential, ±2 kJ/mol)

{"radical": "O=C([N]CF)NCC(F)(F)F", "anion": "O=C([N-]CF)NCC(F)(F)F", "electron_affinity_kj_per_mol": 306.5}
{"radical": "O=C([N]CC(F)(F)F)NCF", "anion": "O=C([N-]CC(F)(F)F)NCF", "electron_affinity_kj_per_mol": 320.5}